Geometry (computed, gas phase, Å, at the energy minimum):

CSc1nccc(N)n1, C5H7N3S:

Rotational constants (GHz): 3.241, 0.955, 0.741

16
CSc1nccc(N)n1
C -0.71 -0.93 -3.05
S 0.51 0.20 -2.38
C 0.18 0.07 -0.67
N -0.78 -0.74 -0.25
C -0.96 -0.77 1.08
C -0.21 -0.03 1.96
C 0.79 0.79 1.40
N 1.63 1.53 2.17
N 0.98 0.84 0.08
H -1.71 -0.61 -2.78
H -0.58 -0.90 -4.13
H -0.54 -1.94 -2.68
H -1.74 -1.42 1.44
H -0.36 -0.08 3.03
H 1.35 1.76 3.10
H 2.16 2.23 1.68

NC(=O)[C@@H]1CCC[C@@H](OCc2ccccc2)[C@@H]([N+](=O)[O-])C1, C15H20N2O4:

Rotational constants (GHz): 0.422, 0.278, 0.221

41
NC(=O)[C@@H]1CCC[C@@H](OCc2ccccc2)[C@@H]([N+](=O)[O-])C1
N -2.18 0.58 1.81
C -2.22 0.11 0.54
O -2.34 0.87 -0.41
C -2.19 -1.40 0.36
C -1.47 -2.21 1.44
C 0.03 -1.95 1.65
C 0.88 -2.03 0.38
C 0.61 -0.86 -0.55
O 1.83 -0.51 -1.18
C 1.85 0.81 -1.74
C 1.63 1.87 -0.69
C 0.45 2.61 -0.65
C 0.24 3.55 0.35
C 1.20 3.75 1.33
C 2.38 3.01 1.31
C 2.59 2.07 0.30
C -0.50 -1.08 -1.59
N 0.08 -1.90 -2.72
O 0.34 -1.30 -3.75
O 0.27 -3.09 -2.53
C -1.75 -1.77 -1.07
H -1.96 -0.02 2.58
H -2.15 1.57 1.94
H -3.24 -1.69 0.43
H -1.60 -3.26 1.18
H -1.99 -2.09 2.40
H 0.18 -0.97 2.10
H 0.39 -2.69 2.37
H 0.74 -2.98 -0.13
H 1.93 -1.96 0.66
H 0.27 -0.01 0.06
H 1.11 0.90 -2.54
H 2.84 0.90 -2.18
H -0.31 2.44 -1.40
H -0.68 4.12 0.37
H 1.04 4.48 2.11
H 3.13 3.17 2.07
H 3.50 1.49 0.28
H -0.76 -0.14 -2.05
H -2.56 -1.55 -1.76
H -1.59 -2.85 -1.09

NC(=O)[C@@H]1CCC[C@H](OCc2ccccc2)[C@H]([N+](=O)[O-])C1, C15H20N2O4:

Rotational constants (GHz): 0.398, 0.243, 0.194

41
NC(=O)[C@@H]1CCC[C@H](OCc2ccccc2)[C@H]([N+](=O)[O-])C1
N -2.08 -0.07 0.34
C -2.54 1.02 -0.33
O -3.68 1.11 -0.74
C -1.56 2.17 -0.58
C -1.15 2.13 -2.06
C -0.39 0.89 -2.53
C 1.09 0.88 -2.20
C 1.44 0.95 -0.72
O 0.84 -0.10 0.01
C 1.62 -1.29 0.08
C 0.84 -2.28 0.89
C 0.84 -2.19 2.28
C 0.06 -3.06 3.03
C -0.72 -4.02 2.40
C -0.73 -4.11 1.02
C 0.05 -3.24 0.26
C 1.01 2.27 -0.09
N 1.91 2.60 1.08
O 1.92 3.77 1.43
O 2.53 1.71 1.62
C -0.42 2.32 0.45
H -2.70 -0.85 0.39
H -1.09 -0.24 0.43
H -2.20 3.05 -0.47
H -2.08 2.20 -2.62
H -0.58 3.03 -2.30
H -0.86 -0.00 -2.11
H -0.50 0.81 -3.61
H 1.59 1.72 -2.70
H 1.54 -0.03 -2.61
H 2.53 0.88 -0.61
H 1.82 -1.67 -0.92
H 2.58 -1.05 0.56
H 1.45 -1.44 2.76
H 0.07 -2.99 4.11
H -1.33 -4.69 2.99
H -1.34 -4.85 0.52
H 0.05 -3.31 -0.82
H 1.18 3.09 -0.79
H -0.52 3.29 0.94
H -0.50 1.57 1.24

C[Si](C)(C)[C@@H](CC[C@@H]1CCCCN1)[C@@H]1CSCN1, C14H30N2SSi:

Rotational constants (GHz): 0.418, 0.194, 0.148

48
C[Si](C)(C)[C@@H](CC[C@@H]1CCCCN1)[C@@H]1CSCN1
C 2.45 -2.45 -2.83
Si 1.18 -1.98 -1.54
C 1.52 -2.93 0.03
C -0.51 -2.46 -2.22
C 1.21 -0.10 -1.25
C -0.16 0.51 -0.92
C -0.74 0.06 0.42
C -2.13 0.60 0.71
C -2.15 2.13 0.84
C -3.53 2.64 1.24
C -4.02 1.93 2.50
C -3.96 0.42 2.30
N -2.65 -0.07 1.90
C 2.27 0.29 -0.21
C 2.38 1.81 0.02
S 4.02 2.08 0.74
C 4.53 0.34 0.36
N 3.59 -0.20 -0.59
H 2.31 -1.88 -3.75
H 2.38 -3.51 -3.08
H 3.46 -2.26 -2.46
H 0.79 -2.71 0.81
H 2.51 -2.67 0.42
H 1.50 -4.00 -0.16
H -0.73 -1.93 -3.14
H -0.53 -3.53 -2.44
H -1.31 -2.26 -1.51
H 1.53 0.34 -2.20
H -0.87 0.24 -1.71
H -0.08 1.60 -0.93
H -0.80 -1.03 0.45
H -0.08 0.36 1.24
H -2.80 0.32 -0.12
H -1.42 2.42 1.60
H -1.84 2.59 -0.10
H -4.24 2.44 0.43
H -3.51 3.72 1.39
H -5.03 2.24 2.75
H -3.38 2.20 3.34
H -4.67 0.13 1.52
H -4.26 -0.10 3.21
H -1.99 0.08 2.66
H 2.03 -0.18 0.75
H 2.29 2.34 -0.92
H 1.61 2.17 0.71
H 4.49 -0.24 1.28
H 5.54 0.33 -0.03
H 3.81 0.16 -1.51